## Effects of one substituent (calculated, gas phase, 298.15 K, ±2 kJ/mol)

### Bond dissociation enthalpy

| substituent | molecule | product | bond dissociation enthalpy (kJ/mol) |
| --- | --- | --- | --- |
| cyclopropyl | SN1CCC(C2CC2)CC1 | SN1[CH]CC(C2CC2)CC1 + [H] | 384.6 |
| methylthio | CSC1CCN(S)CC1 | CSC1C[CH]N(S)CC1 + [H] | 391.9 |
| bromo | SN1CCC(Br)CC1 | SN1[CH]CC(Br)CC1 + [H] | 392.2 |
| cyano | N#CC1CCN(S)CC1 | N#CC1C[CH]N(S)CC1 + [H] | 393.0 |
| fluoro | FC1CCN(S)CC1 | FC1C[CH]N(S)CC1 + [H] | 393.8 |

| substituent | molecule | product | bond dissociation enthalpy (kJ/mol) |
| --- | --- | --- | --- |
| propynyl | C=CC(C=O)OC(=O)CC#CC | C=CC(C=O)O[C]=O + [CH2]C#CC | 339.3 |
| 4-aminophenyl | C=CC(C=O)OC(=O)Cc1ccc(N)cc1 | C=CC(C=O)O[C]=O + [CH2]c1ccc(N)cc1 | 339.8 |
| H | C=CC(C=O)OC(C)=O | C=CC(C=O)O[C]=O + [CH3] | 400.4 |
| 2-hydroxyethyl | C=CC(C=O)OC(=O)CCCO | C=CC(C=O)O[C]=O + [CH2]CCO | 406.2 |
| hydroxymethyl | C=CC(C=O)OC(=O)CCO | C=CC(C=O)O[C]=O + [CH2]CO | 407.5 |

### Deprotonation enthalpy

| substituent | molecule | product | deprotonation enthalpy (kJ/mol) |
| --- | --- | --- | --- |
| mercapto | O=C(CS)c1cccc(Cc2ccccc2)c1 | O=C([CH-]S)c1cccc(Cc2ccccc2)c1 | 1457.4 |
| methylthio | CSCC(=O)c1cccc(Cc2ccccc2)c1 | CS[CH-]C(=O)c1cccc(Cc2ccccc2)c1 | 1466.9 |
| chloro | O=C(CCl)c1cccc(Cc2ccccc2)c1 | O=C([CH-]Cl)c1cccc(Cc2ccccc2)c1 | 1468.0 |
| amino | NCC(=O)c1cccc(Cc2ccccc2)c1 | N[CH-]C(=O)c1cccc(Cc2ccccc2)c1 | 1492.1 |
| methyl | CCC(=O)c1cccc(Cc2ccccc2)c1 | C[CH-]C(=O)c1cccc(Cc2ccccc2)c1 | 1508.3 |